# Computed bonds broken and formed (isolated molecules, 298.15 K, bond dissociation enthalpies in kcal/mol, machine-learned potential, ±0.5 kcal/mol)

NCOC(=O)C(N)F + hydrogen bromide, Br → NCOC(=O)C(N)Br + hydrogen fluoride, F: ΔH -5.0 kcal/mol
  broken: C-F in NCOC(=O)C(N)F 96.5, Br-H in hydrogen bromide, Br 87.2
  formed: C-Br in NCOC(=O)C(N)Br 52.4, F-H in hydrogen fluoride, F 136.3